Geometry (computed, gas phase, Å, at the energy minimum):

19
C7H9BrO2
H 2.3180 -0.0822 -0.8624
H -2.5573 2.1216 -2.1323
C 1.3167 -0.3460 -0.5419
C 0.3222 -0.2176 -1.4225
Br 2.3907 1.7261 1.6762
O -2.4230 1.1731 -0.0730
H -0.2937 -0.8819 2.5321
H 2.1837 -0.4897 2.8172
H -0.3873 0.5923 1.4614
C -1.1202 -0.5477 -1.1543
H -1.2389 -1.0831 -0.2189
H -1.5114 -1.1562 -1.9704
O -2.0591 1.3077 -2.2789
C 1.1902 -0.8459 0.8510
H 0.5468 0.1660 -2.4094
C 1.6656 -0.0090 2.0041
C -1.9406 0.7129 -1.0742
H 1.3942 -1.9036 0.9739
C 0.2034 -0.2368 1.8224
SMILES: O=C(O)C/C=C\[C@@H]1C[C@@H]1Br